Conformers (calculated, isolated molecules, atoms numbered as in the SMILES, hydrogens last, machine-learned potential, ±0.4 kJ/mol)

**CP(C)[C@H]1CC[C@H](/C=N\O)C[C@H]1S(C)(=O)=O**

| conformer | shape | energy above the lowest (kJ/mol) |
| --- | --- | --- |
| 1 | C1-P2-C4-C5 74°; C6-C7-C8-N9 161°; C8-N9-O10-H30 -176°; C11-C12-S13-C14 -42°; P2 on C4 equatorial; C8 on C7 equatorial; S13 on C12 axial | 0.0 |
| 2 | C1-P2-C4-C5 -36°; C6-C7-C8-N9 162°; C8-N9-O10-H30 -176°; C11-C12-S13-C14 -47°; P2 on C4 equatorial; C8 on C7 equatorial; S13 on C12 axial | 0.5 |
| 3 | C1-P2-C4-C5 150°; C6-C7-C8-N9 164°; C8-N9-O10-H30 -176°; C11-C12-S13-C14 -71°; P2 on C4 axial; C8 on C7 axial; S13 on C12 equatorial | 1.7 |
| 4 | C1-P2-C4-C5 169°; C6-C7-C8-N9 82°; C8-N9-O10-H30 178°; C11-C12-S13-C14 91°; P2 on C4 equatorial; C8 on C7 equatorial; S13 on C12 axial | 4.7 |
| 5 | C1-P2-C4-C5 74°; C6-C7-C8-N9 -64°; C8-N9-O10-H30 -179°; C11-C12-S13-C14 -144°; P2 on C4 equatorial; C8 on C7 equatorial; S13 on C12 axial | 6.3 |

**CP(C)[C@H]1CC[C@@H](/C=N/O)C[C@@H]1S(C)(=O)=O**

| conformer | shape | energy above the lowest (kJ/mol) |
| --- | --- | --- |
| 1 | C1-P2-C4-C5 163°; C6-C7-C8-N9 -122°; C8-N9-O10-H30 -178°; C11-C12-S13-C14 60°; P2 on C4 axial; C8 on C7 equatorial; S13 on C12 axial | 0.0 |
| 2 | C1-P2-C4-C5 161°; C6-C7-C8-N9 4°; C8-N9-O10-H30 180°; C11-C12-S13-C14 66°; P2 on C4 axial; C8 on C7 equatorial; S13 on C12 axial | 1.7 |
| 3 | C1-P2-C4-C5 63°; C6-C7-C8-N9 -120°; C8-N9-O10-H30 180°; C11-C12-S13-C14 -58°; P2 on C4 axial; C8 on C7 equatorial; S13 on C12 axial | 9.2 |
| 4 | C1-P2-C4-C5 -99°; C6-C7-C8-N9 -125°; C8-N9-O10-H30 -179°; C11-C12-S13-C14 59°; P2 on C4 axial; C8 on C7 equatorial; S13 on C12 axial | 9.5 |
| 5 | C1-P2-C4-C5 162°; C6-C7-C8-N9 -119°; C8-N9-O10-H30 179°; C11-C12-S13-C14 165°; P2 on C4 axial; C8 on C7 equatorial; S13 on C12 axial | 11.9 |

**CP(C)[C@H]1CC[C@H](/C=N/c2ccc3c(c2)CCCCC3)O1**

| conformer | shape | energy above the lowest (kJ/mol) |
| --- | --- | --- |
| 1 | C1-P2-C4-C5 -173°; C6-C7-C8-N9 112°; C8-N9-C10-C11 -45° | 0.0 |
| 2 | C1-P2-C4-C5 72°; C6-C7-C8-N9 109°; C8-N9-C10-C11 44° | 3.6 |
| 3 | C1-P2-C4-C5 73°; C6-C7-C8-N9 110°; C8-N9-C10-C11 137° | 3.8 |
| 4 | C1-P2-C4-C5 -172°; C6-C7-C8-N9 13°; C8-N9-C10-C11 43° | 3.9 |
| 5 | C1-P2-C4-C5 -172°; C6-C7-C8-N9 23°; C8-N9-C10-C11 -42° | 3.9 |

**CP(C)[C@H]1CC[C@H](/C=N\c2ccc3c(c2)CCCCC3)O1**

| conformer | shape | energy above the lowest (kJ/mol) |
| --- | --- | --- |
| 1 | C1-P2-C4-C5 -173°; C6-C7-C8-N9 143°; C8-N9-C10-C11 -121° | 0.0 |
| 2 | C1-P2-C4-C5 173°; C6-C7-C8-N9 101°; C8-N9-C10-C11 110° | 6.1 |
| 3 | C1-P2-C4-C5 173°; C6-C7-C8-N9 100°; C8-N9-C10-C11 107° | 6.3 |
| 4 | C1-P2-C4-C5 -173°; C6-C7-C8-N9 -95°; C8-N9-C10-C11 -102° | 8.1 |
| 5 | C1-P2-C4-C5 -172°; C6-C7-C8-N9 -81°; C8-N9-C10-C11 -93° | 8.2 |